**Calculated deprotonation enthalpies (gas phase, 298.15 K, machine-learned potential, ±0.03 eV)**

Sc1cc(Cc2ccccc2)[nH]n1:

ion formed	atom	deprotonation enthalpy (eV)
Sc1cc(Cc2ccccc2)[n-]n1	N	14.922
[S-]c1cc(Cc2ccccc2)[nH]n1	S	14.932

c1ccc(Cc2cc(-c3ccccc3)n[nH]2)cc1:

ion formed	atom	deprotonation enthalpy (eV)
c1ccc(Cc2cc(-c3ccccc3)n[n-]2)cc1	N	14.920

c1ccc(Cc2cc(C3CC3)[nH]n2)cc1:

ion formed	atom	deprotonation enthalpy (eV)
c1ccc(Cc2cc(C3CC3)[n-]n2)cc1	N	15.148